Electron affinities of radicals, calculated (gas phase, 298.15 K, ±3 kJ/mol):

radical                                  anion                                     electron affinity (kJ/mol)
CC(=O)Oc1cccc(CCC[NH])c1                 CC(=O)Oc1cccc(CCC[NH-])c1                 98.2
[CH2]C(=O)Oc1cccc(CCCN)c1                [CH2-]C(=O)Oc1cccc(CCCN)c1                213.5
[CH2]C(=O)c1cccc(S(=O)(=O)NCC(C)(C)C)c1  [CH2-]C(=O)c1cccc(S(=O)(=O)NCC(C)(C)C)c1  245.7
COC[N]S(=O)(=O)c1cccc(C(C)C)c1           COC[N-]S(=O)(=O)c1cccc(C(C)C)c1           320.2
CC(=O)c1cccc(S(=O)(=O)[N]CC(C)(C)C)c1    CC(=O)c1cccc(S(=O)(=O)[N-]CC(C)(C)C)c1    328.6